**Tautomers, calculated (gas phase, 298.15 K, from a machine-learned potential, ±0.5 kcal/mol)**

tautomer A	tautomer B	ΔH (A to B) (kcal/mol)	ΔG (A to B) (kcal/mol)
C=C(O)Oc1cccc(CCCC)c1	CCCCc1cccc(OC(C)=O)c1	-24.3	-24.8
CCCc1cccc(C(=N)O)c1	CCCc1cccc(C(N)=O)c1	-11.3	-11.6
CCC=C1C=CCC(=O)C1	CCCc1cccc(O)c1	-20.7	-20.2
CCCC1=CC(=O)C=CC1	CCCc1cccc(O)c1	-15.3	-15.2
CCC=C1C=CC=C(O)C1	CCCc1cccc(O)c1	-27.3	-26.9
CCC=C1C=CCC(O)=C1	CCCc1cccc(O)c1	-24.2	-24.1
CCC=C1C=C(S)C=CC1	CCCc1cccc(S)c1	-28.9	-28.7
CCC=C1C=CCC(S)=C1	CCCc1cccc(S)c1	-24.8	-24.9
CCC=C1C=CC=C(S)C1	CCCc1cccc(S)c1	-27.5	-27.4
CCCC1=CC=CC(=S)C1	CCCc1cccc(S)c1	-23.5	-24.1